Conformers (computed, gas phase, atoms numbered as in the SMILES, hydrogens last, from a machine-learned potential, ±0.1 kcal/mol)

C=C[C@@H](CO)O/C=C\C(C)C:

conformer  shape                                                                                        relative energy (kcal/mol)
1          C1-C2-C3-C4 117°; C2-C3-C4-O5 179°; C3-C4-O5-H18 -51°; C2-C3-O6-C7 72°; C3-O6-C7-C8 -178°    0.00
2          C1-C2-C3-C4 120°; C2-C3-C4-O5 61°; C3-C4-O5-H18 56°; C2-C3-O6-C7 67°; C3-O6-C7-C8 174°       0.74
3          C1-C2-C3-C4 -112°; C2-C3-C4-O5 -176°; C3-C4-O5-H18 -54°; C2-C3-O6-C7 79°; C3-O6-C7-C8 -174°  1.08
4          C1-C2-C3-C4 -115°; C2-C3-C4-O5 63°; C3-C4-O5-H18 51°; C2-C3-O6-C7 76°; C3-O6-C7-C8 -169°     1.24

C=C[C@@H](CO)O/C=C/C1CCC1:

conformer  shape                                                                                      relative energy (kcal/mol)
1          C1-C2-C3-C4 104°; C2-C3-C4-O5 180°; C3-C4-O5-H19 -52°; C2-C3-O6-C7 77°; C3-O6-C7-C8 -2°    0.00
2          C1-C2-C3-C4 102°; C2-C3-C4-O5 180°; C3-C4-O5-H19 -53°; C2-C3-O6-C7 75°; C3-O6-C7-C8 0°     0.82
3          C1-C2-C3-C4 117°; C2-C3-C4-O5 180°; C3-C4-O5-H19 -52°; C2-C3-O6-C7 71°; C3-O6-C7-C8 -162°  1.31
4          C1-C2-C3-C4 122°; C2-C3-C4-O5 61°; C3-C4-O5-H19 56°; C2-C3-O6-C7 67°; C3-O6-C7-C8 -169°    1.51
5          C1-C2-C3-C4 100°; C2-C3-C4-O5 -68°; C3-C4-O5-H19 58°; C2-C3-O6-C7 160°; C3-O6-C7-C8 -1°    1.87

C=C[C@@H](CO)O/C=C/CN:

conformer  shape                                                                                     relative energy (kcal/mol)
1          C1-C2-C3-C4 118°; C2-C3-C4-O5 180°; C3-C4-O5-H17 -53°; C2-C3-O6-C7 72°; C3-O6-C7-C8 173°  0.00
2          C1-C2-C3-C4 97°; C2-C3-C4-O5 -64°; C3-C4-O5-H17 57°; C2-C3-O6-C7 74°; C3-O6-C7-C8 1°      0.20
3          C1-C2-C3-C4 118°; C2-C3-C4-O5 179°; C3-C4-O5-H17 -52°; C2-C3-O6-C7 72°; C3-O6-C7-C8 174°  0.58
4          C1-C2-C3-C4 -116°; C2-C3-C4-O5 63°; C3-C4-O5-H17 52°; C2-C3-O6-C7 82°; C3-O6-C7-C8 -7°    0.77
5          C1-C2-C3-C4 120°; C2-C3-C4-O5 60°; C3-C4-O5-H17 55°; C2-C3-O6-C7 156°; C3-O6-C7-C8 2°     1.19

C=C[C@@H](CO)O/C=C\CN:

conformer  shape                                                                                                                       relative energy (kcal/mol)
1          C1-C2-C3-C4 119°; C2-C3-C4-O5 60°; C3-C4-O5-H17 74°; C2-C3-O6-C7 169°; C3-O6-C7-C8 138°; hydrogen bond O5-H···N10 1.94 Å    0.00
2          C1-C2-C3-C4 108°; C2-C3-C4-O5 178°; C3-C4-O5-H17 -74°; C2-C3-O6-C7 135°; C3-O6-C7-C8 138°; hydrogen bond O5-H···N10 1.96 Å  1.20
3          C1-C2-C3-C4 121°; C2-C3-C4-O5 61°; C3-C4-O5-H17 57°; C2-C3-O6-C7 65°; C3-O6-C7-C8 -180°                                     3.34
4          C1-C2-C3-C4 116°; C2-C3-C4-O5 179°; C3-C4-O5-H17 -52°; C2-C3-O6-C7 70°; C3-O6-C7-C8 -176°                                   3.84
5          C1-C2-C3-C4 -126°; C2-C3-C4-O5 61°; C3-C4-O5-H17 47°; C2-C3-O6-C7 160°; C3-O6-C7-C8 156°                                    4.40

C=C[C@@H](CO)O/C=C/N:

conformer  shape                                                                                       relative energy (kcal/mol)
1          C1-C2-C3-C4 116°; C2-C3-C4-O5 178°; C3-C4-O5-H16 -51°; C2-C3-O6-C7 72°; C3-O6-C7-C8 135°    0.00
2          C1-C2-C3-C4 -106°; C2-C3-C4-O5 -176°; C3-C4-O5-H16 -53°; C2-C3-O6-C7 79°; C3-O6-C7-C8 142°  0.17
3          C1-C2-C3-C4 -111°; C2-C3-C4-O5 -175°; C3-C4-O5-H16 -54°; C2-C3-O6-C7 83°; C3-O6-C7-C8 -12°  0.29
4          C1-C2-C3-C4 124°; C2-C3-C4-O5 62°; C3-C4-O5-H16 54°; C2-C3-O6-C7 67°; C3-O6-C7-C8 130°      0.73
5          C1-C2-C3-C4 109°; C2-C3-C4-O5 62°; C3-C4-O5-H16 55°; C2-C3-O6-C7 72°; C3-O6-C7-C8 3°        1.06